# Proton affinities (computed, isolated molecules, 298.15 K, from a machine-learned potential, ±0.02 eV)

## CC(C)(CN)C(F)(F)F

{"ion_formed": "CC(C)(C[NH3+])C(F)(F)F", "atom": "N", "proton_affinity_ev": 9.372}

## CC(C)(CN)C(N)=O

{"ion_formed": "CC(C)(C[NH3+])C(N)=O", "atom": "N", "proton_affinity_ev": 9.998}
{"ion_formed": "CC(C)(CN)C(N)=[OH+]", "atom": "O", "proton_affinity_ev": 9.553}

## CC(C)(CN)CC#N

{"ion_formed": "CC(C)(C[NH3+])CC#N", "atom": "N", "proton_affinity_ev": 9.537}
{"ion_formed": "CC(C)(CN)CC#[NH+]", "atom": "N", "proton_affinity_ev": 8.536}